# Conformers (calculated, gas phase, atoms numbered as in the SMILES, hydrogens last, from a machine-learned potential, ±0.1 kcal/mol)

## O=C/C(O)=C\C(=O)CB(O)O

conformer,shape,ΔE (kcal/mol)
1,O1-C2-C3-O4 1°; C2-C3-O4-H13 -1°; C3-C5-C6-O7 10°; C5-C6-C8-B9 -144°; C6-C8-B9-O10 157°; hydrogen bond O4-H···O1 1.97 Å; hydrogen bond O11-H···O7 1.91 Å,0.00
2,O1-C2-C3-O4 -1°; C2-C3-O4-H13 1°; C3-C5-C6-O7 -7°; C5-C6-C8-B9 -135°; C6-C8-B9-O10 154°; hydrogen bond O4-H···O1 1.97 Å; hydrogen bond O11-H···O7 1.94 Å,2.99
3,O1-C2-C3-O4 2°; C2-C3-O4-H13 -1°; C3-C5-C6-O7 17°; C5-C6-C8-B9 82°; C6-C8-B9-O10 176°; hydrogen bond O4-H···O1 1.98 Å,6.53
4,O1-C2-C3-O4 1°; C2-C3-O4-H13 -1°; C3-C5-C6-O7 7°; C5-C6-C8-B9 71°; C6-C8-B9-O10 52°; hydrogen bond O4-H···O1 1.98 Å,7.00

## O=C/C(O)=C/C(=O)CCC(=O)O

conformer,shape,ΔE (kcal/mol)
1,O1-C2-C3-O4 178°; C2-C3-O4-H14 180°; C3-C5-C6-O7 -1°; C5-C6-C8-C9 -169°; C6-C8-C9-C10 67°; hydrogen bond O4-H···O7 1.70 Å,0.00
2,O1-C2-C3-O4 180°; C2-C3-O4-H14 -180°; C3-C5-C6-O7 0°; C5-C6-C8-C9 180°; C6-C8-C9-C10 -180°; hydrogen bond O4-H···O7 1.70 Å,0.86
3,O1-C2-C3-O4 180°; C2-C3-O4-H14 -180°; C3-C5-C6-O7 0°; C5-C6-C8-C9 176°; C6-C8-C9-C10 -61°; hydrogen bond O4-H···O7 1.70 Å,1.51
4,O1-C2-C3-O4 0°; C2-C3-O4-H14 -180°; C3-C5-C6-O7 0°; C5-C6-C8-C9 177°; C6-C8-C9-C10 176°; hydrogen bond O4-H···O7 1.73 Å,2.03

## O=C/C(O)=C\C(=O)CCF

conformer,shape,ΔE (kcal/mol)
1,O1-C2-C3-O4 0°; C2-C3-O4-H12 0°; C3-C5-C6-O7 0°; C5-C6-C8-C9 -180°; C6-C8-C9-F10 180°; hydrogen bond O4-H···O1 1.98 Å,0.00
2,O1-C2-C3-O4 1°; C2-C3-O4-H12 0°; C3-C5-C6-O7 4°; C5-C6-C8-C9 161°; C6-C8-C9-F10 -72°; hydrogen bond O4-H···O1 1.98 Å,0.32
3,O1-C2-C3-O4 -2°; C2-C3-O4-H12 1°; C3-C5-C6-O7 -13°; C5-C6-C8-C9 103°; C6-C8-C9-F10 -65°; hydrogen bond O4-H···O1 1.98 Å,0.74
4,O1-C2-C3-O4 3°; C2-C3-O4-H12 -1°; C3-C5-C6-O7 20°; C5-C6-C8-C9 60°; C6-C8-C9-F10 58°; hydrogen bond O4-H···O1 1.98 Å,1.28